Distorted molecules: calculated positions (Å) and forces (eV/Å, ±0.009); atoms in the order of the SMILES, hydrogens last

CS(=O)(=O)CC1CC1

Energy above the relaxed shape: 2.73 eV

{"atoms": ["C", "S", "O", "O", "C", "C", "C", "C", "H", "H", "H", "H", "H", "H", "H", "H", "H", "H"],
 "positions": [[-1.86, -0.48, 1.06], [-1.59, -0.79, -0.69], [-1.76, -2.22, -1.12], [-2.1, 0.17, -1.52], [0.2, -0.69, -0.96], [0.73, 0.7, -0.56], [2.19, 0.9, -0.07], [1.05, 1.06, 0.96], [-1.59, 0.54, 1.13], [-2.94, -0.56, 1.01], [-1.43, -1.33, 1.66], [0.43, -0.95, -1.83], [0.79, -1.42, -0.05], [0.27, 1.54, -1.13], [2.62, 1.77, -0.54], [2.74, -0.05, -0.01], [0.87, 1.96, 1.25], [1.06, 0.23, 1.63]],
 "forces": [[-0.75, -2.51, -1.35], [5.35, -8.23, -0.39], [-1.01, 2.72, 1.99], [-3.18, 4.52, -2.35], [0.31, 2.19, 12.3], [0.33, 0.66, 1.05], [-1.94, -1.2, -0.51], [1.98, -5.48, -4.63], [0.66, 1.0, 0.93], [-0.49, 0.07, 0.65], [-0.24, 1.58, -0.66], [1.56, -2.45, -7.36], [-1.9, 1.53, -2.94], [0.54, -0.62, 0.46], [0.59, 0.16, 0.31], [-0.08, 1.03, -0.09], [-1.33, 5.23, 1.99], [-0.39, -0.19, 0.59]]}

FC[C@H]1C=CCCC1

Energy above the relaxed shape: 5.54 eV

{"atoms": ["F", "C", "C", "C", "C", "C", "C", "C", "H", "H", "H", "H", "H", "H", "H", "H", "H", "H", "H"],
 "positions": [[1.99, -2.01, 1.87], [1.25, -1.81, 0.44], [0.25, -0.77, 0.61], [0.76, 0.57, 0.88], [0.42, 1.52, 0.44], [-0.79, 1.65, -0.71], [-1.48, 0.44, -0.73], [-0.58, -0.65, -0.64], [2.25, -1.51, -0.15], [0.9, -2.75, 0.29], [-0.48, -1.13, 1.42], [1.44, 0.61, 1.94], [0.9, 2.64, 0.68], [-1.34, 2.68, -0.53], [-0.2, 1.8, -1.58], [-2.14, 0.44, 0.11], [-2.0, 0.4, -1.66], [-1.04, -1.73, -0.85], [0.12, -0.6, -1.6]],
 "forces": [[-1.71, 0.37, -2.6], [6.22, 2.26, 2.52], [-2.39, -0.54, 0.55], [9.53, -19.52, 14.64], [-8.04, 24.97, -11.11], [4.44, 5.77, 2.38], [-4.12, -0.31, -0.29], [2.64, -6.4, -3.44], [-2.76, -0.72, 0.9], [-0.95, -2.61, -0.77], [1.12, 0.64, -0.78], [-1.18, -0.33, -3.1], [-1.39, -3.07, -0.46], [0.75, -2.4, -0.16], [0.14, 0.2, -0.92], [-0.99, -0.35, 0.46], [-0.84, -0.4, -0.16], [0.34, 2.31, 0.55], [-0.81, 0.13, 1.81]]}

Cc1ccc(/C=C/Br)cc1

Energy above the relaxed shape: 2.85 eV

{"atoms": ["C", "C", "C", "C", "C", "C", "C", "Br", "C", "C", "H", "H", "H", "H", "H", "H", "H", "H", "H"],
 "positions": [[-0.06, -2.45, -2.11], [-0.1, -1.33, -1.11], [-1.0, -0.84, -0.37], [-1.29, 0.02, 0.51], [-0.14, 0.76, 0.8], [-0.23, 1.84, 1.78], [0.68, 2.8, 1.94], [0.47, 4.17, 3.22], [1.04, 0.43, 0.13], [1.06, -0.59, -0.81], [0.74, -2.31, -2.82], [0.1, -3.4, -1.61], [-1.0, -2.51, -2.66], [-2.18, -1.55, -0.64], [-2.21, 0.25, 1.02], [-1.13, 1.87, 2.39], [1.59, 2.89, 1.37], [1.95, 0.96, 0.34], [1.98, -0.83, -1.32]],
 "forces": [[-0.49, 0.07, 0.23], [6.59, -0.66, -2.76], [-12.46, -7.79, -3.07], [1.27, 5.5, 4.63], [0.28, 1.19, 0.98], [0.14, 0.07, 0.03], [0.01, 0.05, 0.03], [0.01, 0.01, 0.0], [0.16, 0.12, 0.05], [1.59, -0.04, -0.56], [0.01, 0.09, 0.08], [-0.03, 0.04, 0.03], [-0.04, 0.01, 0.04], [2.85, 1.7, 0.63], [-0.05, -0.43, -0.38], [-0.01, 0.0, 0.0], [0.0, 0.0, 0.0], [-0.03, -0.02, -0.01], [0.19, 0.1, 0.04]]}

Cc1ccc([C@H](C#N)C[SiH3])cc1

Energy above the relaxed shape: 9.70 eV

{"atoms": ["C", "C", "C", "C", "C", "C", "C", "N", "C", "Si", "C", "C", "H", "H", "H", "H", "H", "H", "H", "H", "H", "H", "H", "H", "H"],
 "positions": [[-2.21, -2.73, 1.35], [-1.5, -1.95, 0.61], [-1.91, -0.71, 0.09], [-1.33, 0.35, -0.69], [0.11, 0.06, -0.74], [1.04, 1.14, -1.33], [1.9, 0.54, -2.41], [2.54, -0.06, -3.3], [1.83, 1.89, -0.25], [0.96, 2.52, 1.09], [0.71, -1.29, -0.24], [-0.03, -2.08, 0.21], [-2.02, -3.8, 0.98], [-3.32, -2.84, 0.9], [-2.28, -2.46, 2.29], [-3.2, -0.32, 0.01], [-1.57, 1.14, -0.94], [0.38, 1.99, -1.86], [2.63, 2.52, -0.58], [2.67, 0.92, 0.02], [1.9, 3.64, 1.67], [-0.04, 3.28, 0.62], [0.4, 1.65, 1.89], [1.74, -1.28, -0.57], [0.34, -2.91, 0.65]],
 "forces": [[-7.9, -9.77, -1.91], [8.19, 10.83, -8.86], [-6.63, 1.89, -1.11], [10.68, -16.46, 5.98], [-1.21, 0.01, -0.25], [-1.28, 1.5, -1.71], [3.22, -3.13, -4.65], [-3.8, 3.67, 5.43], [4.85, -6.06, -2.12], [2.83, 3.78, 1.68], [7.21, 15.03, -8.6], [-11.86, -9.65, 7.8], [0.55, 0.87, 2.0], [1.83, 1.11, 1.25], [-0.23, 0.25, 4.85], [3.26, -1.93, 1.17], [-5.19, 12.96, -4.18], [1.06, -1.98, 0.78], [-0.06, 0.94, -0.9], [-2.31, 2.54, 0.27], [-0.67, -1.21, 0.05], [-2.74, 1.87, -1.37], [-1.4, -2.82, 2.87], [0.22, -0.93, 0.63], [1.4, -3.28, 0.92]]}